**Reaction thermochemistry (computed, gas phase, 298.15 K, ±0.03 eV)**

reaction: type, ΔH (eV), ΔG (eV)
- CC(C)(C)C1(O)CCS1 + OO (hydrogen peroxide) → CC(C)(C)C1(O)CCS1=O + O (water): oxidation of the sulfur atom with hydrogen peroxide, -2.382, -2.332
- C=CCCNC(=O)C(C)N + BrBr (bromine) → CC(N)C(=O)NCCC(Br)CBr: addition of bromine to the C=C bond, -1.330, -0.780
- CC(C)(C)CC(=O)c1ccccc1 + CN (methylamine) → CN=C(CC(C)(C)C)c1ccccc1 + O (water): imine formation with methylamine, 0.029, 0.098
- NNc1nnc2ccccc2c1Cl + O[N+](=O)[O-] (nitric acid) → NNc1nnc2cccc([N+](=O)[O-])c2c1Cl + O (water): nitration of the aromatic ring with nitric acid, -0.871, -0.816
- CC(=O)C1CCC([N+](=O)[O-])CC1 + ClCl (chlorine) → CC(=O)C1(Cl)CCC([N+](=O)[O-])CC1 + Cl (hydrogen chloride): chlorination of a saturated carbon, -1.330, -1.263
- CS(=O)(=O)CC(O)(C#N)C(F)(F)F + C (methane) → C#N (hydrogen cyanide) + CC(O)(CS(C)(=O)=O)C(F)(F)F: exchange of groups with methane, -0.060, -0.076